Electron affinities of radicals (computed, isolated molecules, 298.15 K, machine-learned potential, ±0.5 kcal/mol):

| radical | anion | electron affinity (kcal/mol) |
| --- | --- | --- |
| [O]CC1COO1 | [O-]CC1COO1 | 54.9 |
| [CH2]C(=O)NC(C)CBr | [CH2-]C(=O)NC(C)CBr | 41.9 |
| CC(=O)[N]C(C)CBr | CC(=O)[N-]C(C)CBr | 71.2 |
| CC(=S)O[CH]S(C)(=O)=O | CC(=S)O[CH-]S(C)(=O)=O | 56.7 |
| [CH2]S(=O)(=O)COC(C)=S | [CH2-]S(=O)(=O)COC(C)=S | 60.5 |
| [O]C(=O)CC=[O+][O-] | O=C([O-])CC=[O+][O-] | 97.1 |